## Reaction enthalpies from bond strengths (calculated, gas phase, 298.15 K, bond dissociation enthalpies in kcal/mol, ±0.5 kcal/mol)

O=Cc1cnc(Br)nc1 + Br -> BrBr + O=Cc1cncnc1
Broken: Br-C in O=Cc1cnc(Br)nc1 77.8, Br-H in Br 87.2
Formed: Br-Br in BrBr 46.0, C-H in O=Cc1cncnc1 109.4
ΔH = 165.0 - 155.4 = 9.6 kcal/mol